Calculated positions (bohr), relaxed molecules. Atoms in the order of the SMILES, hydrogens last

atom  x (bohr)  y (bohr)  z (bohr)
S1    1.293     -5.015    1.288
C2    0.735     -1.790    0.786
C3    2.334     0.096     1.317
C4    1.205     2.635     0.722
C5    -1.603    2.027     0.282
C6    -1.704    -0.816    -0.314
S7    -1.961    -1.616    -3.662
H8    0.030     -5.783    -0.770
H9    4.234     -0.165    2.012
H10   2.099     3.446     -0.956
H11   1.464     3.995     2.246
H12   -2.473    3.160     -1.194
H13   -2.641    2.348     2.034
H14   -3.348    -1.735    0.517
H15   0.339     -0.783    -4.311

Bonds of each atom but hydrogen, with their lengths:
S1: C2 3.311, H8 2.534
C2: S1 3.311, C3 2.529, C6 2.847
C3: C2 2.529, C4 2.842, H9 2.040
C4: C3 2.842, C5 2.907, H10 2.067, H11 2.059
C5: C4 2.907, C6 2.907, H12 2.054, H13 2.062
C6: C2 2.847, C5 2.907, S7 3.452, H14 2.059
S7: C6 3.452, H15 2.531

Double bond: C2=C3

SMILES: SC1=CCC[C@H]1S


atom  x (bohr)  y (bohr)  z (bohr)
C1    4.757     3.476     1.816
C2    3.748     2.224     3.752
O3    1.334     1.374     4.003
C4    -0.370    1.983     2.033
C5    -2.990    1.499     2.973
C6    -3.510    0.566     5.240
N7    -6.122    0.096     5.964
O8    -6.431    -0.829    8.062
O9    -7.817    0.632     4.489
C10   0.084     0.453     -0.346
C11   -0.371    1.516     -2.708
C12   -0.051    0.089     -4.888
C13   0.744     -2.420    -4.757
C14   1.149     -3.938    -7.122
C15   1.191     -3.465    -2.379
C16   0.858     -2.052    -0.192
H17   6.710     4.038     1.958
H18   3.747     3.925     0.106
H19   4.824     1.746     5.418
H20   -0.198    3.997     1.578
H21   -4.525    1.896     1.684
H22   -2.180    0.073     6.694
H23   -0.973    3.468     -2.849
H24   -0.412    0.938     -6.714
H25   1.162     -5.953    -6.713
H26   -0.330    -3.567    -8.503
H27   2.953     -3.462    -7.997
H28   1.803     -5.410    -2.237
H29   1.214     -2.888    1.639

Bonds of each atom but hydrogen, with their lengths:
C1: C2 2.517, H17 2.037, H18 2.036
C2: C1 2.517, O3 2.572, H19 2.040
O3: C2 2.572, C4 2.675
C4: O3 2.675, C5 2.825, C10 2.865, H20 2.072
C5: C4 2.825, C6 2.506, H21 2.043
C6: C5 2.506, N7 2.751, H22 2.031
N7: C6 2.751, O8 2.314, O9 2.310
O8: N7 2.314
O9: N7 2.310
C10: C4 2.865, C11 2.630, C16 2.626
C11: C10 2.630, C12 2.625, H23 2.048
C12: C11 2.625, C13 2.635, H24 2.046
C13: C12 2.635, C14 2.839, C15 2.636
C14: C13 2.839, H25 2.056, H26 2.057, H27 2.061
C15: C13 2.636, C16 2.625, H28 2.044
C16: C10 2.626, C15 2.625, H29 2.044

Double bonds: C1=C2, C5=C6, N7=O8
Aromatic bonds: C10:C11, C10:C16, C11:C12, C12:C13, C13:C15, C15:C16

SMILES: C=CO[C@H](/C=C/[N+](=O)[O-])c1ccc(C)cc1